# Reaction enthalpies from bond strengths, calculated (isolated molecules, 298.15 K, bond dissociation enthalpies in kcal/mol, from a machine-learned potential, ±0.5 kcal/mol)

C#CCCCC(C)(C)C + ClCl → CC(C)(C)Cl + C#CCCCCl: ΔH -27.1 kcal/mol
  broken: C-C in C#CCCCC(C)(C)C 86.0, Cl-Cl in ClCl 57.8
  formed: C-Cl in CC(C)(C)Cl 85.4, C-Cl in C#CCCCCl 85.5

N=CC=CCl + [H][H] → C=CC=N + Cl: ΔH -15.5 kcal/mol
  broken: C-Cl in N=CC=CCl 95.1, H-H in [H][H] 104.1
  formed: C-H in C=CC=N 111.7, Cl-H in Cl 103.0